Bonds broken and formed (calculated, isolated molecules, 298.15 K, bond dissociation enthalpies in kJ/mol, from a machine-learned potential, ±2 kJ/mol)

C#CCC(N)CC#N + S → NS + C#CCCCC#N
Broken: N-C in C#CCC(N)CC#N 374.8, S-H in S 380.5
Formed: N-S in NS 278.6, C-H in C#CCCCC#N 425.9
ΔH = 755.3 - 704.5 = 50.8 kJ/mol

C#CCC(N)CC(=O)OC + N → C#CN + COC(=O)CC(C)N
Broken: C-C in C#CCC(N)CC(=O)OC 529.2, N-H in N 448.6
Formed: C-N in C#CN 505.5, C-H in COC(=O)CC(C)N 428.6
ΔH = 977.8 - 934.1 = 43.7 kJ/mol

C#CCC(N)CC(C)(C)C + C → CCC(C)(C)C + C#CCCN
Broken: C-C in C#CCC(N)CC(C)(C)C 342.2, C-H in C 438.0
Formed: C-C in CCC(C)(C)C 373.2, C-H in C#CCCN 387.2
ΔH = 780.2 - 760.4 = 19.8 kJ/mol

C#CCC(N)CC=O + BrBr → C#CCC(N)Br + O=CCBr
Broken: C-C in C#CCC(N)CC=O 324.8, Br-Br in BrBr 192.5
Formed: C-Br in C#CCC(N)Br 285.7, C-Br in O=CCBr 256.4
ΔH = 517.3 - 542.1 = -24.8 kJ/mol

C#CCC(N)CF + O → C#CCC(O)CF + N
Broken: C-N in C#CCC(N)CF 372.0, O-H in O 496.4
Formed: C-O in C#CCC(O)CF 409.8, N-H in N 448.6
ΔH = 868.4 - 858.4 = 10.0 kJ/mol

C#CCC(N)CS + N → C#CN + CC(N)CS
Broken: C-C in C#CCC(N)CS 527.3, N-H in N 448.6
Formed: C-N in C#CN 505.5, C-H in CC(N)CS 427.7
ΔH = 975.9 - 933.2 = 42.7 kJ/mol

C#CCC(N)CSC + OO → CSCO + C#CCC(N)O
Broken: C-C in C#CCC(N)CSC 320.4, O-O in OO 209.5
Formed: C-O in CSCO 368.4, C-O in C#CCC(N)O 399.2
ΔH = 529.9 - 767.6 = -237.7 kJ/mol

C#CCC(N)C[N+](=O)[O-] + CCl → C#CCC + NC(Cl)C[N+](=O)[O-]
Broken: C-C in C#CCC(N)C[N+](=O)[O-] 290.1, C-Cl in CCl 349.7
Formed: C-C in C#CCC 330.1, C-Cl in NC(Cl)C[N+](=O)[O-] 322.2
ΔH = 639.8 - 652.3 = -12.5 kJ/mol